# Bond strengths (computed, gas phase, 298.15 K, some bonds left out, from a machine-learned potential, ±0.4 kcal/mol)

## C=C(C)O

bond: radicals formed; bond dissociation enthalpy (kcal/mol)
- C-H: [CH2]C(=C)O + hydrogen atom, [H]; 90.2
- C-C: C=[C]O + methyl radical, [CH3]; 102.8
- C-O: C=[C]C + hydroxyl radical, [OH]; 109.7
- C-H: [CH]=C(C)O + hydrogen atom, [H]; 113.5

## CNC1CC1S(N)(=O)=O

- N-S: CNC1CC1[S](=O)=O + amino radical, [NH2]; 77.9
- C-N: methyl radical, [CH3] + [NH]C1CC1S(N)(=O)=O; 80.5
- C-S: CNC1[CH]C1 + N[S](=O)=O; 85.4
- N-H: C[N]C1CC1S(N)(=O)=O + hydrogen atom, [H]; 92.9
- C-H: [CH2]NC1CC1S(N)(=O)=O + hydrogen atom, [H]; 93.6
- C-N: C[NH] + NS(=O)(=O)C1[CH]C1; 93.6
- C-H: CN[C]1CC1S(N)(=O)=O + hydrogen atom, [H]; 99.5
- N-H: CNC1CC1S([NH])(=O)=O + hydrogen atom, [H]; 105.7
- C-H: CNC1C[C]1S(N)(=O)=O + hydrogen atom, [H]; 108.1
- C-H: CNC1[CH]C1S(N)(=O)=O + hydrogen atom, [H]; 110.6

## N#CCCC(=O)O

- C-C: [CH2]C#N + [CH2]C(=O)O; 79.0
- C-C: [CH2]CC#N + O=[C]O; 93.4
- C-H: N#C[CH]CC(=O)O + hydrogen atom, [H]; 93.6
- C-H: N#CC[CH]C(=O)O + hydrogen atom, [H]; 96.2
- C-O: N#CCC[C]=O + hydroxyl radical, [OH]; 110.1
- O-H: N#CCCC([O])=O + hydrogen atom, [H]; 111.5
- C-C: [C]#N + [CH2]CC(=O)O; 120.2